Conformers (computed, isolated molecules, atoms numbered as in the SMILES, hydrogens last, from a machine-learned potential, ±0.4 kJ/mol):

CP(C)[C@@H]1CNC[C@@]2(S(C)(=O)=O)CNCCc3ncoc3[C@H]12

conformer: shape, relative energy (kJ/mol)
- 1: C1-P2-C4-C5 -3°; C7-C8-S9-C10 -162°; P2 on C4 axial; S9 on C8 axial; C13 on C8 equatorial; C21 on C22 equatorial; hydrogen bond N6-H···O11 2.22 Å, 0.0
- 2: C1-P2-C4-C5 -101°; C7-C8-S9-C10 -161°; P2 on C4 axial; S9 on C8 axial; C13 on C8 equatorial; C21 on C22 equatorial, 17.4
- 3: C1-P2-C4-C5 -133°; C7-C8-S9-C10 -59°; P2 on C4 axial; S9 on C8 axial; C13 on C8 equatorial; C21 on C22 equatorial; hydrogen bond N14-H···O11 2.10 Å, 27.2
- 4: C1-P2-C4-C5 -103°; C7-C8-S9-C10 -166°; P2 on C4 axial; S9 on C8 axial; C13 on C8 equatorial; C21 on C22 equatorial, 29.9

CP(C)[C@@H]1CNC[C@]2(S(C)(=O)=O)CNCCc3ncoc3[C@H]12

- 1: C1-P2-C4-C5 -174°; C7-C8-S9-C10 -80°; P2 on C4 equatorial; S9 on C8 axial; C13 on C8 equatorial; C21 on C22 axial; hydrogen bond N6-H···O12 2.16 Å; hydrogen bond N14-H···O11 2.17 Å, 0.0
- 2: C1-P2-C4-C5 71°; C7-C8-S9-C10 157°; P2 on C4 equatorial; S9 on C8 axial; C13 on C8 equatorial; C21 on C22 axial; hydrogen bond N6-H···O11 2.16 Å, 5.2
- 3: C1-P2-C4-C5 71°; C7-C8-S9-C10 -80°; P2 on C4 equatorial; S9 on C8 axial; C13 on C8 equatorial; C21 on C22 axial; hydrogen bond N6-H···O12 2.18 Å; hydrogen bond N14-H···O11 2.17 Å, 7.6
- 4: C1-P2-C4-C5 -175°; C7-C8-S9-C10 -73°; P2 on C4 equatorial; S9 on C8 axial; C13 on C8 equatorial; C21 on C22 axial; hydrogen bond N6-H···O11 2.18 Å, 17.6
- 5: C1-P2-C4-C5 174°; C7-C8-S9-C10 -88°; P2 on C4 equatorial; S9 on C8 axial; C13 on C8 equatorial; C21 on C22 axial; hydrogen bond N6-H···O11 2.12 Å, 19.5

CP(C)[C@@H]1CNC[C@@H]2CCCCCC[C@@]21/C=N/O

- 1: C1-P2-C4-C5 -77°; C14-C15-C16-N17 145°; C16-N17-O18-H45 180°; P2 on C4 equatorial; C9 on C8 equatorial; C14 on C15 axial; C16 on C15 equatorial, 0.0
- 2: C1-P2-C4-C5 -79°; C14-C15-C16-N17 143°; C16-N17-O18-H45 179°; P2 on C4 equatorial; C9 on C8 equatorial; C14 on C15 axial; C16 on C15 equatorial, 8.0
- 3: C1-P2-C4-C5 -71°; C14-C15-C16-N17 136°; C16-N17-O18-H45 179°; P2 on C4 equatorial; C9 on C8 equatorial; C14 on C15 axial; C16 on C15 equatorial, 12.5
- 4: C1-P2-C4-C5 33°; C14-C15-C16-N17 117°; C16-N17-O18-H45 180°, 15.4

CP(C)[C@@H]1CNC[C@@H]2CCCCCC[C@]21/C=N/O

- 1: C1-P2-C4-C5 35°; C14-C15-C16-N17 11°; C16-N17-O18-H45 180°; P2 on C4 equatorial; C9 on C8 equatorial; C14 on C15 equatorial; C16 on C15 axial, 0.0
- 2: C1-P2-C4-C5 -72°; C14-C15-C16-N17 -164°; C16-N17-O18-H45 -178°; P2 on C4 equatorial; C9 on C8 equatorial; C14 on C15 equatorial; C16 on C15 axial, 6.3
- 3: C1-P2-C4-C5 39°; C14-C15-C16-N17 -4°; C16-N17-O18-H45 -178°, 8.1
- 4: C1-P2-C4-C5 -31°; C14-C15-C16-N17 -149°; C16-N17-O18-H45 -180°; P2 on C4 equatorial; C9 on C8 equatorial; C14 on C15 equatorial; C16 on C15 axial, 10.2
- 5: C1-P2-C4-C5 18°; C14-C15-C16-N17 87°; C16-N17-O18-H45 178°; P2 on C4 equatorial; C9 on C8 equatorial; C14 on C15 equatorial; C16 on C15 axial, 12.2

CP(C)[C@@H]1CNC[C@H]2CCCCCC[C@@]21/C=N/O

- 1: C1-P2-C4-C5 -37°; C14-C15-C16-N17 125°; C16-N17-O18-H45 180°; P2 on C4 axial; C9 on C8 equatorial; C14 on C15 equatorial; C16 on C15 axial, 0.0
- 2: C1-P2-C4-C5 -137°; C14-C15-C16-N17 -87°; C16-N17-O18-H45 179°; P2 on C4 axial; C9 on C8 equatorial; C14 on C15 equatorial; C16 on C15 axial, 2.8
- 3: C1-P2-C4-C5 21°; C14-C15-C16-N17 122°; C16-N17-O18-H45 180°; P2 on C4 axial; C9 on C8 equatorial; C14 on C15 equatorial; C16 on C15 axial, 7.9
- 4: C1-P2-C4-C5 -60°; C14-C15-C16-N17 127°; C16-N17-O18-H45 180°; P2 on C4 axial; C9 on C8 equatorial; C14 on C15 equatorial; C16 on C15 axial, 10.3

CP(C)[C@@H]1CNCO[C@@H]1NN

- 1: C1-P2-C4-C5 180°; O8-C9-N10-N11 46°; C9-N10-N11-H26 90°; P2 on C4 equatorial; N10 on C9 axial; hydrogen bond N11-H···O8 2.28 Å, 0.0
- 2: C1-P2-C4-C5 -64°; O8-C9-N10-N11 51°; C9-N10-N11-H26 89°; P2 on C4 equatorial; N10 on C9 axial, 2.8
- 3: C1-P2-C4-C5 -46°; O8-C9-N10-N11 66°; C9-N10-N11-H26 165°; P2 on C4 axial; N10 on C9 equatorial, 5.9
- 4: C1-P2-C4-C5 -156°; O8-C9-N10-N11 56°; C9-N10-N11-H26 -31°; P2 on C4 axial; N10 on C9 equatorial, 11.7
- 5: C1-P2-C4-C5 -158°; O8-C9-N10-N11 65°; C9-N10-N11-H26 163°; P2 on C4 axial; N10 on C9 equatorial, 15.3